Effects of one substituent, calculated (gas phase):

Length of the C-C bond:

substituent: molecule, length of the C-C bond (Å)
ethynyl: C#CC#CCC#C, 1.463
trifluoromethyl: C#CCC#CC(F)(F)F, 1.463
H: C#CCC#C, 1.465
methoxymethyl: C#CCC#CCOC, 1.465
cyanomethyl: C#CCC#CCC#N, 1.465
benzyl: C#CCC#CCc1ccccc1, 1.465
methyl: C#CCC#CC, 1.466
allyl: C#CCC#CCC=C, 1.466

Length of the N:N bond:

substituent: molecule, length of the N:N bond (Å)
isopropenyl: C=C(C)c1cc(B(O)O)[nH]n1, 1.333
trimethylsilyl: C[Si](C)(C)c1cc(B(O)O)[nH]n1, 1.334
carboxymethyl: O=C(O)Cc1cc(B(O)O)[nH]n1, 1.334
H: OB(O)c1ccn[nH]1, 1.335
acetoxy: CC(=O)Oc1cc(B(O)O)[nH]n1, 1.336
bromo: OB(O)c1cc(Br)n[nH]1, 1.337
hydroxy: OB(O)c1cc(O)n[nH]1, 1.345